**Conformers, computed (isolated molecules, atoms numbered as in the SMILES, hydrogens last, from a machine-learned potential, ±0.004 eV)**

O=C(O)[C@@H]1C=C[C@H]([SiH3])C=C1:

| conformer | shape | relative energy (eV) |
| --- | --- | --- |
| 1 | O1-C2-O3-H11 1°; O1-C2-C4-C5 6° | 0.000 |
| 2 | O1-C2-O3-H11 -180°; O1-C2-C4-C5 -118° | 0.112 |
| 3 | O1-C2-O3-H11 179°; O1-C2-C4-C5 5° | 0.232 |

O=C(O)[C@@H]1C=C[C@@H]([SiH3])C=C1:

| conformer | shape | relative energy (eV) |
| --- | --- | --- |
| 1 | O1-C2-O3-H11 -1°; O1-C2-C4-C5 124° | 0.000 |
| 2 | O1-C2-O3-H11 -180°; O1-C2-C4-C5 -119° | 0.133 |
| 3 | O1-C2-O3-H11 -178°; O1-C2-C4-C5 9° | 0.234 |